**Calculated proton affinities (gas phase, 298.15 K, machine-learned potential, ±0.5 kcal/mol)**

CCC1=NCCO1:

ion formed	atom	proton affinity (kcal/mol)
CCC1=[NH+]CCO1	N	226.6

CN(C)C1=NCCO1:

ion formed	atom	proton affinity (kcal/mol)
CN(C)C1=[NH+]CCO1	N	238.3

CP(C)C1=NCCO1:

ion formed	atom	proton affinity (kcal/mol)
CP(C)C1=[NH+]CCO1	N	228.1
C[PH+](C)C1=NCCO1	P	221.4

CS(=O)(=O)C1=NCCO1:

ion formed	atom	proton affinity (kcal/mol)
CS(=O)(=O)C1=[NH+]CCO1	N	212.4
CS(=O)(=[OH+])C1=NCCO1	O	192.4
CS(=O)(=O)C1=NCC[OH+]1	O	175.7